Proton affinities, calculated (gas phase, 298.15 K, machine-learned potential, ±0.5 kcal/mol):

O=C(O)CC(=O)C(=O)COc1ccccc1

ion formed: atom, proton affinity (kcal/mol)
O=C(COc1ccccc1)C(=O)CC(O)=[OH+]: O, 200.3
O=C(O)CC(=O)C(=O)C[OH+]c1ccccc1: O, 195.9
O=C(O)CC(=[OH+])C(=O)COc1ccccc1: O, 195.8

C#Cc1c[nH]c2cc(C(N)=O)ccc12

C#Cc1c[nH]c2cc(C(N)=[OH+])ccc12: O, 217.8

C#CC1CC(=O)OC1=O

C#CC1CC(=O)OC1=[OH+]: O, 187.1
C#CC1CC(=[OH+])OC1=O: O, 186.8

O=C(O)CCCC(Br)Br

OC(=[OH+])CCCC(Br)Br: O, 195.2

CC(=O)NCC(=O)NCN(C)C

CC(=O)NCC(=O)NC[NH+](C)C: N, 236.6
CC(=[OH+])NCC(=O)NCN(C)C: O, 222.9

CC(C)(C)CSSCS

CC(C)(C)C[SH+]SCS: S, 197.9
CC(C)(C)CS[SH+]CS: S, 195.1
CC(C)(C)CSSC[SH2+]: S, 194.6

O=C(C[N+](=O)[O-])c1cccc([N+](=O)[O-])c1

O=[N+]([O-])CC(=[OH+])c1cccc([N+](=O)[O-])c1: O, 192.0

OCCc1ccno1

OCCc1cc[nH+]o1: N, 210.6
[OH2+]CCc1ccno1: O, 192.3

NC(CC(=O)O)C(=O)NCC(F)F

[NH3+]C(CC(=O)O)C(=O)NCC(F)F: N, 223.8
NC(CC(=O)O)C(=[OH+])NCC(F)F: O, 222.5

COP(=O)(C=CCO)OC

COP(=[OH+])(C=CCO)OC: O, 220.6
COP(=O)(C=CCO)[OH+]C: O, 196.3

NCC1=CCC1

[NH3+]CC1=CCC1: N, 219.5

CSc1cscc1S

C[SH+]c1cscc1S: S, 200.6